Computed reaction enthalpies from bond strengths (isolated molecules, 298.15 K, bond dissociation enthalpies in kcal/mol, ±0.5 kcal/mol):

O=[N+]([O-])c1cocc1Cl + CCl -> C + O=[N+]([O-])c1c(Cl)coc1Cl; broken H-C in O=[N+]([O-])c1cocc1Cl 122.4, C-Cl in CCl 83.6; formed H-C in C 104.7, C-Cl in O=[N+]([O-])c1c(Cl)coc1Cl 100.5; ΔH 206.0 - 205.2 = 0.8 kcal/mol

CC(C)c1ccc2ccc(C(C)(C)C)nc2c1 + F -> CF + CC(C)c1ccc2ccc(C(C)C)nc2c1; broken C-C in CC(C)c1ccc2ccc(C(C)(C)C)nc2c1 75.3, F-H in F 136.3; formed C-F in CF 110.3, C-H in CC(C)c1ccc2ccc(C(C)C)nc2c1 85.9; ΔH 211.6 - 196.2 = 15.4 kcal/mol

CC(=O)OC=CC(O)Br + Cl -> O=C(CCl)OC=CC(O)Br + [H][H]; broken C-H in CC(=O)OC=CC(O)Br 98.4, Cl-H in Cl 103.0; formed C-Cl in O=C(CCl)OC=CC(O)Br 75.2, H-H in [H][H] 104.1; ΔH 201.4 - 179.3 = 22.1 kcal/mol